# Calculated bonds broken and formed (gas phase, 298.15 K, bond dissociation enthalpies in kcal/mol, ±0.6 kcal/mol)

ClCC1C2CC12 + CCl → CCC1C2CC12 + ClCl
Broken: C-Cl in ClCC1C2CC12 81.2, C-Cl in CCl 83.6
Formed: C-C in CCC1C2CC12 86.6, Cl-Cl in ClCl 57.8
ΔH = 164.8 - 144.4 = 20.4 kcal/mol

N#Cc1ccc(C2C(=O)OCC2N)cc1 + ClCl → Cl + N#Cc1ccc(C2C(=O)OCC2(N)Cl)cc1
Broken: H-C in N#Cc1ccc(C2C(=O)OCC2N)cc1 91.9, Cl-Cl in ClCl 57.8
Formed: H-Cl in Cl 103.0, C-Cl in N#Cc1ccc(C2C(=O)OCC2(N)Cl)cc1 81.2
ΔH = 149.7 - 184.2 = -34.5 kcal/mol